Geometry, calculated (isolated molecules, Å, at the energy minimum)

C1CC[C@H]2[C@H](C1)CC[C@@H]1CCC[C@H]12, C13H22:

35
C1CC[C@H]2[C@H](C1)CC[C@@H]1CCC[C@H]12
C 2.75 1.65 0.84
C 3.07 0.35 0.11
C 1.86 -0.20 -0.65
C 0.68 -0.37 0.31
C 0.34 0.99 0.94
C 1.53 1.50 1.74
C -0.95 0.89 1.74
C -2.16 0.62 0.81
C -1.73 -0.04 -0.49
C -2.78 -0.88 -1.21
C -1.97 -1.87 -2.09
C -0.50 -1.73 -1.63
C -0.58 -1.03 -0.28
H 3.62 1.98 1.42
H 2.55 2.43 0.10
H 3.91 0.50 -0.58
H 3.40 -0.40 0.84
H 1.59 0.49 -1.45
H 2.12 -1.15 -1.11
H 1.04 -1.01 1.13
H 0.17 1.70 0.12
H 1.28 2.46 2.20
H 1.75 0.80 2.55
H -0.85 0.08 2.46
H -1.11 1.80 2.31
H -2.68 1.55 0.60
H -2.88 -0.03 1.32
H -1.36 0.73 -1.18
H -3.36 -1.43 -0.47
H -3.48 -0.28 -1.79
H -2.33 -2.89 -1.96
H -2.07 -1.63 -3.15
H 0.02 -2.69 -1.59
H 0.05 -1.10 -2.33
H -0.95 -1.77 0.45

Rotational constants (GHz): 1.437, 0.598, 0.453

C1CC[C@H]2[C@@H](C1)CC[C@H]1CCC[C@H]12, C13H22:

35
C1CC[C@H]2[C@@H](C1)CC[C@H]1CCC[C@H]12
C -0.43 2.14 -2.32
C -1.57 2.07 -1.31
C -1.18 1.22 -0.09
C -0.78 -0.19 -0.54
C 0.37 -0.15 -1.55
C 0.01 0.74 -2.75
C 1.71 0.29 -0.91
C 1.79 0.00 0.59
C 1.06 -1.27 0.97
C 1.07 -1.55 2.48
C -0.37 -1.92 2.85
C -1.18 -1.04 1.91
C -0.45 -1.20 0.58
H -0.73 2.71 -3.19
H 0.41 2.67 -1.87
H -2.44 1.62 -1.78
H -1.85 3.07 -0.99
H -0.36 1.71 0.44
H -2.02 1.17 0.60
H -1.66 -0.58 -1.07
H 0.50 -1.17 -1.91
H 0.86 0.80 -3.43
H -0.81 0.27 -3.30
H 1.87 1.36 -1.08
H 2.52 -0.22 -1.43
H 2.84 -0.07 0.90
H 1.36 0.82 1.16
H 1.52 -2.11 0.43
H 1.35 -0.63 3.01
H 1.80 -2.32 2.76
H -0.59 -1.75 3.90
H -0.56 -2.97 2.63
H -1.13 -0.00 2.25
H -2.23 -1.31 1.85
H -0.72 -2.19 0.18

Rotational constants (GHz): 1.599, 0.582, 0.494

CCOc1ncc(CO)cc1Nc1cccc2cnccc12, C17H17N3O2:

39
CCOc1ncc(CO)cc1Nc1cccc2cnccc12
C -4.40 1.78 0.42
C -3.35 2.11 -0.62
O -2.22 1.27 -0.36
C -1.16 1.42 -1.18
N -1.19 2.28 -2.17
C -0.11 2.36 -2.96
C 1.01 1.57 -2.80
C 2.20 1.69 -3.70
O 3.37 2.09 -3.00
C 1.02 0.65 -1.74
C -0.06 0.57 -0.89
N -0.21 -0.32 0.17
C 0.80 -0.89 0.95
C 2.09 -0.39 1.01
C 3.06 -1.00 1.84
C 2.75 -2.07 2.62
C 1.43 -2.59 2.59
C 1.05 -3.70 3.38
N -0.15 -4.25 3.38
C -1.07 -3.70 2.55
C -0.82 -2.63 1.73
C 0.46 -2.02 1.74
H -5.28 2.40 0.26
H -4.69 0.73 0.34
H -4.02 1.96 1.42
H -3.04 3.16 -0.56
H -3.71 1.93 -1.63
H -0.16 3.09 -3.76
H 1.97 2.39 -4.51
H 2.45 0.73 -4.15
H 3.18 2.92 -2.56
H 1.88 0.00 -1.60
H -1.12 -0.30 0.58
H 2.36 0.48 0.44
H 4.06 -0.58 1.85
H 3.48 -2.53 3.27
H 1.79 -4.14 4.04
H -2.04 -4.18 2.55
H -1.61 -2.27 1.08

Rotational constants (GHz): 0.373, 0.182, 0.129

CO/C(C[Si](C)(C)C)=N\COC(F)(F)F, C8H16F3NO2Si:

31
CO/C(C[Si](C)(C)C)=N\COC(F)(F)F
C 0.63 -2.43 -2.49
O 0.76 -2.22 -1.09
C 0.44 -1.01 -0.56
C -0.01 0.10 -1.45
Si -0.38 1.73 -0.56
C -1.79 1.53 0.63
C -0.89 2.91 -1.93
C 1.15 2.39 0.27
N 0.54 -0.84 0.69
C 0.98 -1.96 1.47
O 1.02 -1.59 2.86
C -0.09 -1.84 3.55
F 0.06 -1.34 4.77
F -1.18 -1.30 3.01
F -0.34 -3.15 3.67
H -0.40 -2.29 -2.82
H 0.92 -3.46 -2.66
H 1.29 -1.77 -3.05
H 0.74 0.29 -2.22
H -0.91 -0.21 -1.99
H -2.06 2.50 1.07
H -1.53 0.85 1.44
H -2.68 1.14 0.13
H -0.10 3.04 -2.66
H -1.78 2.56 -2.45
H -1.12 3.90 -1.52
H 1.98 2.46 -0.43
H 0.97 3.39 0.66
H 1.45 1.74 1.09
H 2.00 -2.24 1.23
H 0.34 -2.83 1.35

Rotational constants (GHz): 0.689, 0.304, 0.239

O=C(O)C[C@H](CBr)C(=O)O, C5H7BrO4:

17
O=C(O)C[C@H](CBr)C(=O)O
O 0.86 -2.29 0.65
C 0.24 -2.02 -0.35
O -0.22 -2.95 -1.20
C -0.08 -0.63 -0.83
C 0.33 0.43 0.16
C -0.47 0.42 1.45
Br -2.35 0.83 1.13
C 0.32 1.80 -0.49
O 0.11 2.01 -1.66
O 0.61 2.77 0.39
H 0.03 -3.81 -0.83
H -1.15 -0.58 -1.05
H 0.42 -0.48 -1.79
H 1.37 0.25 0.47
H -0.13 1.18 2.14
H -0.45 -0.55 1.91
H 0.57 3.60 -0.10

Rotational constants (GHz): 1.048, 0.670, 0.492

C/C=C/C=C/N(C)C, C7H13N:

21
C/C=C/C=C/N(C)C
C -2.57 0.20 3.21
C -1.86 -0.36 2.02
C -1.02 0.34 1.24
C -0.32 -0.20 0.09
C 0.49 0.56 -0.67
N 1.14 0.19 -1.83
C 1.11 -1.21 -2.17
C 2.42 0.83 -2.05
H -3.65 0.20 3.07
H -2.37 -0.39 4.11
H -2.25 1.23 3.41
H -2.06 -1.40 1.77
H -0.83 1.38 1.49
H -0.48 -1.25 -0.15
H 0.65 1.60 -0.39
H 1.63 -1.83 -1.43
H 1.60 -1.35 -3.14
H 0.09 -1.55 -2.25
H 2.34 1.89 -1.83
H 3.22 0.40 -1.42
H 2.71 0.71 -3.09

Rotational constants (GHz): 7.043, 0.705, 0.653